## Reaction energies, calculated (gas phase, 298.15 K, machine-learned potential, ±0.6 kcal/mol)

reaction	ΔH (kcal/mol)	ΔG (kcal/mol)
NCC1CCC(O)C1 = NCC1C=CCC1 + water (O)	11.3	-0.8
aminomethylcyclopentane (NCC1CCCC1) + methane (C) = methylcyclopentane (CC1CCCC1) + methylamine (CN)	4.4	2.5
O=C(O)C1CCC(F)C1 + chlorine (ClCl) = O=C(O)C1CCC(F)(Cl)C1 + hydrogen chloride (Cl)	-31.3	-30.4
O=C(O)C1CCC(O)C1 + methylamine (CN) = CNC(=O)C1CCC(O)C1 + water (O)	-8.4	-7.7
O=C(O)C1CCC(S)C1 + chlorine (ClCl) = O=C(O)C1CC(S)C(Cl)C1 + hydrogen chloride (Cl)	-32.0	-31.3
carboxycyclopentane (O=C(O)C1CCCC1) + methanol (CO) = methoxycarbonylcyclopentane (COC(=O)C1CCCC1) + water (O)	-4.9	-3.6